Computed reaction enthalpies from bond strengths (isolated molecules, 298.15 K, bond dissociation enthalpies in kcal/mol, ±0.5 kcal/mol):

NCc1c[nH]c(O)n1 + C (methane) → Cc1c[nH]c(O)n1 + CN (methylamine)
Broken: C-C in NCc1c[nH]c(O)n1 102.8, C-H in C (methane) 104.7
Formed: C-C in Cc1c[nH]c(O)n1 110.3, C-H in CN (methylamine) 92.7
ΔH = 207.5 - 203.0 = 4.5 kcal/mol

NC(=O)c1cncc(C2CC2)c1 + Cl (hydrogen chloride) → Clc1cncc(C2CC2)c1 + NC=O (formamide)
Broken: C-C in NC(=O)c1cncc(C2CC2)c1 100.9, Cl-H in Cl (hydrogen chloride) 103.0
Formed: C-Cl in Clc1cncc(C2CC2)c1 96.1, C-H in NC=O (formamide) 93.8
ΔH = 203.9 - 189.9 = 14.0 kcal/mol

NCc1ccc2nc(C(=O)O)[nH]c2c1 + CCl (chloromethane) → CC(=O)O (acetic acid) + NCc1ccc2nc(Cl)[nH]c2c1
Broken: C-C in NCc1ccc2nc(C(=O)O)[nH]c2c1 111.6, C-Cl in CCl (chloromethane) 83.6
Formed: C-C in CC(=O)O (acetic acid) 93.8, C-Cl in NCc1ccc2nc(Cl)[nH]c2c1 98.7
ΔH = 195.2 - 192.5 = 2.7 kcal/mol

O=C(OCBr)C(O)C1CC1 + O (water) → OC(O)C1CC1 + O=COCBr
Broken: C-C in O=C(OCBr)C(O)C1CC1 89.5, O-H in O (water) 118.6
Formed: C-O in OC(O)C1CC1 98.9, C-H in O=COCBr 97.9
ΔH = 208.1 - 196.8 = 11.3 kcal/mol